**Geometry and vibrations, computed (isolated molecules, Å, at the energy minimum)**

CC(C)[C@@]12CCCC[C@H]1CC[C@@H](CCO)C2, C15H28O:

Vibrational wavenumbers, cm⁻¹: 36, 51, 74, 116, 138, 165, 187, 198, 217, 239, 256, 276, 282, 298, 316, 324, 355, 381, 398, 416, 436, 449, 496, 524, 528, 536, 557, 616, 688, 792, 808, 824, 846, 871, 887, 892, 915, 916, 927, 948, 965, 975, 980, 996, 1016, 1033, 1058, 1065, 1090, 1101, 1111, 1116, 1122, 1143, 1153, 1160, 1182, 1187, 1191, 1201, 1211, 1243, 1259, 1272, 1291, 1298, 1319, 1329, 1331, 1348, 1356, 1362, 1365, 1370, 1376, 1378, 1385, 1388, 1392, 1402, 1403, 1412, 1415, 1423, 1424, 1479, 1486, 1490, 1490, 1495, 1499, 1501, 1509, 1512, 1519, 1522, 1523, 1533, 2983, 2998, 3015, 3016, 3019, 3022, 3023, 3026, 3029, 3032, 3034, 3035, 3042, 3045, 3053, 3063, 3065, 3068, 3070, 3077, 3080, 3084, 3098, 3106, 3108, 3123, 3151, 3840
Zero-point energy: 1080 kJ/mol
Entropy at 298.15 K (vibrations below 60 cm^-1 counted as 60): 528.9 J/(mol K)
Rotational constants (GHz): 0.725, 0.348, 0.341

44
C15H28O
C 0.0991 -1.0938 0.2555
H 1.0160 0.2394 2.4142
H 2.2741 2.0735 0.4131
H 3.0583 -1.9693 1.8356
C -0.5475 2.2350 -2.5643
C -0.9581 -0.1387 -1.8170
H -1.7660 0.7803 -3.5884
H -2.1831 1.5319 -0.0123
C 0.5253 1.2877 -0.4990
H -2.4726 1.3741 -2.1048
H 1.4238 -2.2509 2.4054
C -1.5946 0.9098 1.9198
H -1.0099 3.1186 -3.0073
C 1.5525 -0.9285 0.7118
H -0.4792 -1.4238 1.1238
O 2.7427 -3.4242 -0.4647
H 0.3042 1.9725 -3.1991
H 0.8513 2.3368 1.3786
H -0.0603 -0.4841 -2.3399
H -3.7813 -0.1147 0.9619
H 1.2398 0.8656 -1.2163
H -1.2730 0.0244 2.4686
H -0.8648 1.6965 2.0861
H 2.1917 -0.8333 -0.1704
C -0.0201 2.5468 -1.1653
H 0.0413 -1.9066 -0.4714
H -2.6241 -1.4041 0.6580
H -2.5365 1.2361 2.3621
C -2.9482 -0.4161 0.3263
H -3.3278 -0.5106 -0.6889
H 2.3276 -4.2719 1.3836
H 0.7791 3.2897 -1.2300
H -1.6596 -0.9734 -1.8409
C 2.0304 -2.1448 1.4994
H 3.6587 -3.2608 -0.2326
C 1.3507 1.5974 0.7518
H 2.6980 0.4042 1.9647
H 0.9682 -3.6925 0.4306
C -1.8158 0.6082 0.4377
C 1.6871 0.3349 1.5575
C 1.9853 -3.4581 0.7381
C -1.5296 1.0653 -2.5616
C -0.5495 0.1775 -0.3617
H -0.8038 2.9940 -0.5482

CC(C)[C@]12CCCC[C@H]1CCCC2, C13H24:

Vibrational wavenumbers, cm⁻¹: 80, 124, 171, 183, 196, 227, 252, 262, 316, 331, 344, 352, 381, 406, 439, 442, 456, 500, 531, 562, 602, 673, 790, 814, 822, 859, 877, 884, 896, 911, 930, 943, 965, 973, 996, 1004, 1018, 1036, 1065, 1072, 1094, 1110, 1114, 1138, 1157, 1168, 1196, 1207, 1213, 1222, 1256, 1291, 1299, 1304, 1320, 1336, 1353, 1360, 1364, 1371, 1375, 1377, 1387, 1391, 1395, 1400, 1405, 1410, 1424, 1482, 1486, 1495, 1495, 1498, 1499, 1503, 1506, 1512, 1514, 1520, 1523, 3014, 3017, 3020, 3025, 3029, 3030, 3031, 3033, 3036, 3038, 3044, 3055, 3062, 3066, 3067, 3069, 3072, 3076, 3079, 3089, 3101, 3108, 3119, 3122
Zero-point energy: 918 kJ/mol
Entropy at 298.15 K (vibrations below 60 cm^-1 counted as 60): 446.7 J/(mol K)
Rotational constants (GHz): 0.905, 0.823, 0.618

37
C13H24
H -2.1460 0.8311 3.0248
H -0.8921 -2.1036 0.6155
H 1.0019 3.2694 -1.4041
H -0.2247 1.5093 -2.6935
C 0.9125 -2.2628 -1.5034
C 1.2065 0.6317 0.8396
H 0.2865 -1.6793 1.8413
H -0.4248 0.4776 3.0745
H 0.4737 2.6682 0.8969
C -1.3587 0.2265 2.5743
C -0.1627 -0.0023 -1.1623
H -2.7741 0.3967 -0.5623
C -1.3115 0.4853 1.0669
H 1.6792 -2.8121 -2.0521
C -0.0533 -0.1288 0.3786
H 1.9601 1.8224 -1.6213
C 1.0734 2.2179 -1.1204
C 0.9186 -0.7949 -1.9035
C 1.2506 2.0915 0.3900
H 2.2026 2.5326 0.6913
H -1.1128 -0.4517 -1.4653
H 1.9097 -0.3792 -1.7090
H 1.0951 -3.4405 0.3000
H -3.4649 0.4466 1.0512
C 1.1294 -2.3925 -0.0033
H -2.7462 -1.0425 0.4570
H -1.0590 1.9653 -1.2232
C -2.6432 0.0434 0.4586
H -0.0520 -2.7067 -1.7699
H -1.2549 1.5670 0.9356
H 2.1291 -2.0306 0.2486
H 0.7452 -0.6904 -2.9776
C 0.0727 -1.6115 0.7727
H 1.2955 0.5727 1.9258
H -1.5865 -0.8178 2.7893
C -0.1646 1.4648 -1.6033
H 2.0897 0.1272 0.4421